Enthalpies of isomers, computed (isolated molecules, 298.15 K)

C8H7N5OS (±1 kJ/mol)

| isomer | relative enthalpy (kJ/mol) |
| --- | --- |
| COc1snnc1/C=N/c1cccnn1 | 0 |
| COc1snnc1/C=N\c1cccnn1 | 11 |

C12H22N6 (±1.2 kJ/mol)

| isomer | relative enthalpy (kJ/mol) |
| --- | --- |
| c1nncn1CN[C@H]1CNC[C@H]2CNCCC[C@H]21 | 0 |
| c1nncn1CN[C@H]1CNC[C@H]2CNCCC[C@@H]21 | 1 |
| c1nncn1CN[C@H]1CNC[C@@H]2CNCCC[C@H]21 | 2 |
| c1nncn1CN[C@H]1CNC[C@@H]2CNCCC[C@@H]21 | 4 |

C11H10F4 (±3 kJ/mol)

| isomer | relative enthalpy (kJ/mol) |
| --- | --- |
| Fc1ccc([C@H]2CC[C@@H]2C(F)(F)F)cc1 | 0 |
| FC[C@H]1C[C@@H]1c1ccc(C(F)(F)F)cc1 | 25 |

C9H9NO2S (±1 kJ/mol)

| isomer | relative enthalpy (kJ/mol) |
| --- | --- |
| COC(=O)/N=C/C=C/c1cccs1 | 0 |
| COC(=O)/N=C\C=C\c1cccs1 | 8 |
| COC(=O)/N=C/C=C\c1cccs1 | 15 |
| COC(=O)/N=C\C=C/c1cccs1 | 24 |

C10H11ClO2S (±1 kJ/mol)

| isomer | relative enthalpy (kJ/mol) |
| --- | --- |
| C[S@](=O)/C=C(\O)Cc1ccc(Cl)cc1 | 0 |
| C[S@](=O)/C=C(/O)Cc1ccc(Cl)cc1 | 29 |

C10H14O4 (±1 kJ/mol)

| isomer | relative enthalpy (kJ/mol) |
| --- | --- |
| C=C(CO/C=C\CC(=O)O)CC(C)=O | 0 |
| C=C(CO/C=C/CC(=O)O)CC(C)=O | 5 |

C7H11ClO (±0.8 kJ/mol)

| isomer | relative enthalpy (kJ/mol) |
| --- | --- |
| C=C(/C=C/CCO)CCl | 0 |
| C=C(/C=C\CCO)CCl | 12 |

C4H6O3 (±0.7 kJ/mol)

| isomer | relative enthalpy (kJ/mol) |
| --- | --- |
| CC(=O)C/C=[O+]\[O-] | 0 |
| CC(=O)C/C=[O+]/[O-] | 22 |